**Conformers of C/N=C(\Cc1ccc(C)cc1)C(=O)OC (calculated, isolated molecules, atoms numbered as in the SMILES, hydrogens last, machine-learned potential, ±0.1 kcal/mol)**

conformer: shape | energy above the lowest (kcal/mol)
1: N2-C3-C4-C5 76°; C3-C4-C5-C6 -114°; N2-C3-C12-O13 -164°; C3-C12-O14-C15 -178° | 0.00
2: N2-C3-C4-C5 99°; C3-C4-C5-C6 -86°; N2-C3-C12-O13 164°; C3-C12-O14-C15 180° | 0.03
3: N2-C3-C4-C5 114°; C3-C4-C5-C6 105°; N2-C3-C12-O13 153°; C3-C12-O14-C15 178° | 0.49
4: N2-C3-C4-C5 110°; C3-C4-C5-C6 -49°; N2-C3-C12-O13 159°; C3-C12-O14-C15 179° | 0.49
5: N2-C3-C4-C5 112°; C3-C4-C5-C6 -72°; N2-C3-C12-O13 156°; C3-C12-O14-C15 179° | 0.54